Calculated conformers (isolated molecules, atoms numbered as in the SMILES, hydrogens last, from a machine-learned potential, ±0.4 kJ/mol)

CC(C)/C=C/C=N\N

conformer: shape | ΔE (kJ/mol)
- 1: C1-C2-C4-C5 117°; C4-C5-C6-N7 -174°; C6-N7-N8-H19 39° | 0.0
- 2: C1-C2-C4-C5 123°; C4-C5-C6-N7 172°; C6-N7-N8-H19 -39° | 0.7
- 3: C1-C2-C4-C5 -115°; C4-C5-C6-N7 31°; C6-N7-N8-H19 31° | 6.4
- 4: C1-C2-C4-C5 125°; C4-C5-C6-N7 32°; C6-N7-N8-H19 31° | 8.0
- 5: C1-C2-C4-C5 119°; C4-C5-C6-N7 73°; C6-N7-N8-H19 -29° | 16.6

CC(C)/C=C/C=N/[SiH3]

- 1: C1-C2-C4-C5 119°; C4-C5-C6-N7 -180° | 0.0
- 2: C1-C2-C4-C5 -2°; C4-C5-C6-N7 -180° | 0.7
- 3: C1-C2-C4-C5 119°; C4-C5-C6-N7 0° | 9.8

CC(C)/C=C\C=N/[SiH3]

- 1: C1-C2-C4-C5 118°; C4-C5-C6-N7 -180° | 0.0
- 2: C1-C2-C4-C5 120°; C4-C5-C6-N7 -180° | 2.2

CC(C)/C=C\C=N\[SiH3]

- 1: C1-C2-C4-C5 146°; C4-C5-C6-N7 16° | 0.0
- 2: C1-C2-C4-C5 119°; C4-C5-C6-N7 -180° | 0.4
- 3: C1-C2-C4-C5 64°; C4-C5-C6-N7 180° | 6.1
- 4: C1-C2-C4-C5 8°; C4-C5-C6-N7 179° | 7.3